## Conformers of C=CCCC[C@H](Cl)OC(C)=O (computed, gas phase, atoms numbered as in the SMILES, hydrogens last, ±0.4 kJ/mol)

{"conformer": "1", "shape": "C1-C2-C3-C4 -121°; C2-C3-C4-C5 56°; C3-C4-C5-C6 55°; C4-C5-C6-Cl7 179°; C5-C6-O8-C9 -149°", "relative_energy_kj_per_mol": 0.00}
{"conformer": "2", "shape": "C1-C2-C3-C4 119°; C2-C3-C4-C5 -66°; C3-C4-C5-C6 178°; C4-C5-C6-Cl7 -176°; C5-C6-O8-C9 -155°", "relative_energy_kj_per_mol": 1.33}
{"conformer": "3", "shape": "C1-C2-C3-C4 127°; C2-C3-C4-C5 -69°; C3-C4-C5-C6 76°; C4-C5-C6-Cl7 -179°; C5-C6-O8-C9 -154°", "relative_energy_kj_per_mol": 5.03}
{"conformer": "4", "shape": "C1-C2-C3-C4 -17°; C2-C3-C4-C5 -64°; C3-C4-C5-C6 -50°; C4-C5-C6-Cl7 -59°; C5-C6-O8-C9 -155°", "relative_energy_kj_per_mol": 6.30}
{"conformer": "5", "shape": "C1-C2-C3-C4 -120°; C2-C3-C4-C5 64°; C3-C4-C5-C6 -178°; C4-C5-C6-Cl7 -66°; C5-C6-O8-C9 -91°", "relative_energy_kj_per_mol": 6.34}